## Dissociation curves (calculated, gas phase, molecules kept rigid in the shapes that they have in contact, zero with the same shapes far apart, machine-learned potential, ±0.1 kcal/mol)

### C[C@@H]1CCC1=O and acetic acid (CC(=O)O), O···H

distance (Å): interaction energy (kcal/mol)
1.37: -3.2
1.57: -9.4
1.77: -10.7
1.97: -10.0
2.17: -8.7
2.47: -6.6
2.77: -4.9
3.27: -3.0
3.77: -1.9
4.77: -0.8
5.77: -0.4
7.77: -0.2

### C=C[C@@H]1C[C@@H]1C and chloroform (ClC(Cl)Cl), C···Cl

3.27: -2.5
3.47: -4.9
3.67: -5.5
3.87: -5.1
4.07: -4.5
4.37: -3.4
4.67: -2.5
5.17: -1.5
5.67: -0.9
6.67: -0.4
7.67: -0.2
9.67: 0.0